Calculated torsional energies (isolated molecules, the rest relaxed at each angle, atoms numbered as in the SMILES, hydrogens last, from a machine-learned potential, ±0.4 kJ/mol):

O=[N+]([O-])c1ccc([C@@H]2CCN2)cc1:

| O1-N2-C4-C5 angle (degrees) | relative energy (kJ/mol) |
| --- | --- |
| 0 | 0 |
| 30 | 4 |
| 60 | 16 |
| 90 | 23 |
| 120 | 15 |
| 150 | 4 |
| 180 | 0 |
| 210 | 4 |
| 240 | 15 |
| 270 | 23 |
| 300 | 15 |
| 330 | 4 |

O=c1ccn(-c2ccco2)cc1:

| C4-N5-C6-C7 angle (degrees) | relative energy (kJ/mol) |
| --- | --- |
| 0 | 2 |
| 30 | 0 |
| 60 | 2 |
| 90 | 4 |
| 120 | 2 |
| 150 | 0 |
| 180 | 2 |
| 210 | 0 |
| 240 | 2 |
| 270 | 4 |
| 300 | 2 |
| 330 | 0 |